Conformers, calculated (isolated molecules, atoms numbered as in the SMILES, hydrogens last, ±0.4 kJ/mol)

C#CC/C(CC1CC1)=N\C

| conformer | shape | energy above the lowest (kJ/mol) |
| --- | --- | --- |
| 1 | C2-C3-C4-C5 85°; C3-C4-C5-C6 65°; C4-C5-C6-C7 -163° | 0.00 |
| 2 | C2-C3-C4-C5 99°; C3-C4-C5-C6 -61°; C4-C5-C6-C7 162° | 0.40 |
| 3 | C2-C3-C4-C5 -100°; C3-C4-C5-C6 62°; C4-C5-C6-C7 148° | 0.43 |
| 4 | C2-C3-C4-C5 94°; C3-C4-C5-C6 70°; C4-C5-C6-C7 76° | 1.13 |
| 5 | C2-C3-C4-C5 -91°; C3-C4-C5-C6 169°; C4-C5-C6-C7 -85° | 1.62 |

C#CC/C(CCCO)=N/C

| conformer | shape | energy above the lowest (kJ/mol) |
| --- | --- | --- |
| 1 | C2-C3-C4-C5 46°; C3-C4-C5-C6 60°; C4-C5-C6-C7 61°; C5-C6-C7-O8 62°; C6-C7-O8-H20 -179° | 0.00 |
| 2 | C2-C3-C4-C5 45°; C3-C4-C5-C6 62°; C4-C5-C6-C7 63°; C5-C6-C7-O8 61°; C6-C7-O8-H20 67° | 1.28 |
| 3 | C2-C3-C4-C5 48°; C3-C4-C5-C6 62°; C4-C5-C6-C7 63°; C5-C6-C7-O8 -72°; C6-C7-O8-H20 72° | 2.21 |
| 4 | C2-C3-C4-C5 63°; C3-C4-C5-C6 106°; C4-C5-C6-C7 -55°; C5-C6-C7-O8 -58°; C6-C7-O8-H20 -173° | 2.27 |
| 5 | C2-C3-C4-C5 58°; C3-C4-C5-C6 83°; C4-C5-C6-C7 177°; C5-C6-C7-O8 -64°; C6-C7-O8-H20 178° | 2.87 |

C#CC/C(CCCO)=N\C

| conformer | shape | energy above the lowest (kJ/mol) |
| --- | --- | --- |
| 1 | C2-C3-C4-C5 -95°; C3-C4-C5-C6 83°; C4-C5-C6-C7 52°; C5-C6-C7-O8 49°; C6-C7-O8-H20 -74°; hydrogen bond O8-H···N9 2.14 Å | 0.00 |
| 2 | C2-C3-C4-C5 88°; C3-C4-C5-C6 86°; C4-C5-C6-C7 51°; C5-C6-C7-O8 49°; C6-C7-O8-H20 -73°; hydrogen bond O8-H···N9 2.11 Å | 0.63 |
| 3 | C2-C3-C4-C5 -91°; C3-C4-C5-C6 167°; C4-C5-C6-C7 86°; C5-C6-C7-O8 -56°; C6-C7-O8-H20 -18°; hydrogen bond O8-H···N9 1.94 Å | 1.44 |
| 4 | C2-C3-C4-C5 -97°; C3-C4-C5-C6 -177°; C4-C5-C6-C7 -67°; C5-C6-C7-O8 90°; C6-C7-O8-H20 -41°; hydrogen bond O8-H···N9 1.87 Å | 2.07 |
| 5 | C2-C3-C4-C5 79°; C3-C4-C5-C6 -143°; C4-C5-C6-C7 62°; C5-C6-C7-O8 57°; C6-C7-O8-H20 -83° | 7.19 |

C#CC/C(CCl)=N/C

| conformer | shape | energy above the lowest (kJ/mol) |
| --- | --- | --- |
| 1 | C2-C3-C4-C5 58°; C3-C4-C5-Cl6 82° | 0.00 |
| 2 | C2-C3-C4-C5 -48°; C3-C4-C5-Cl6 103° | 5.89 |

16
C#CC/C(CCl)=N/C conformer 1, 0.00 kJ/mol
C 2.0854 -1.7101 1.8897
C 1.8749 -0.8866 1.0352
C 1.5793 0.1118 0.0083
C 0.1011 0.1963 -0.3002
C -0.7978 0.5163 0.8655
Cl -0.8151 2.2884 1.1343
N -0.2713 0.0175 -1.5008
C -1.6813 0.1509 -1.8391
H 2.2871 -2.4385 2.6352
H 1.9223 1.0900 0.3543
H 2.1008 -0.1233 -0.9168
H -0.4207 0.0635 1.7772
H -1.8230 0.2084 0.6981
H -1.7596 0.3409 -2.9053
H -2.2007 -0.7855 -1.6307
H -2.1817 0.9599 -1.3047

16
C#CC/C(CCl)=N/C conformer 2, 5.89 kJ/mol
C 0.4016 3.1973 0.6468
C -0.2248 2.3036 0.1370
C -0.9569 1.2016 -0.4838
C -0.3438 -0.1536 -0.2079
C 1.1469 -0.2780 -0.4100
Cl 2.0086 -0.2776 1.1582
N -1.1219 -1.1015 0.1219
C -0.5586 -2.4273 0.3411
H 0.9429 3.9859 1.1065
H -1.9885 1.1773 -0.1400
H -0.9739 1.3595 -1.5661
H 1.5383 0.5624 -0.9742
H 1.4015 -1.2097 -0.9064
H -1.3277 -3.0652 0.7647
H -0.2397 -2.8686 -0.6056
H 0.2962 -2.4062 1.0176

C#CC/C(CCl)=N\C

| conformer | shape | energy above the lowest (kJ/mol) |
| --- | --- | --- |
| 1 | C2-C3-C4-C5 92°; C3-C4-C5-Cl6 64° | 0.00 |
| 2 | C2-C3-C4-C5 -109°; C3-C4-C5-Cl6 56° | 4.28 |

16
C#CC/C(CCl)=N\C conformer 1, 0.00 kJ/mol
C -1.5694 -2.2356 -0.8144
C -1.3264 -1.0765 -0.5918
C -0.9890 0.3206 -0.3223
C 0.5140 0.4897 -0.1708
C 1.2773 0.8279 -1.4148
Cl 0.7855 2.4359 -2.0352
N 1.1789 0.3380 0.8997
C 0.4676 -0.0413 2.1124
H -1.7930 -3.2545 -1.0111
H -1.4982 0.6558 0.5803
H -1.3370 0.9460 -1.1438
H 1.0703 0.1161 -2.2108
H 2.3375 0.8670 -1.1962
H -0.0221 0.8342 2.5428
H -0.2841 -0.8134 1.9399
H 1.1880 -0.4097 2.8362

16
C#CC/C(CCl)=N\C conformer 2, 4.28 kJ/mol
C -1.8070 0.2046 -2.1385
C -1.4534 0.1779 -0.9875
C -1.0133 0.1469 0.4062
C 0.3984 -0.3981 0.5635
C 0.5407 -1.7560 1.1822
Cl -0.4000 -2.9753 0.2724
N 1.4682 0.2135 0.2586
C 1.3648 1.5580 -0.2916
H -2.1193 0.2193 -3.1528
H -1.7060 -0.4677 0.9806
H -1.0489 1.1585 0.8158
H 1.5821 -2.0540 1.1731
H 0.1496 -1.7668 2.1977
H 1.0456 2.2601 0.4820
H 0.6549 1.6114 -1.1176
H 2.3435 1.8676 -0.6441

C#CC/C(CF)=N/C

| conformer | shape | energy above the lowest (kJ/mol) |
| --- | --- | --- |
| 1 | C2-C3-C4-C5 -63°; C3-C4-C5-F6 -23° | 0.00 |
| 2 | C2-C3-C4-C5 54°; C3-C4-C5-F6 123° | 0.67 |

16
C#CC/C(CF)=N/C conformer 1, 0.00 kJ/mol
C 0.0807 2.8095 1.5765
C 0.1847 2.1984 0.5436
C 0.2895 1.4224 -0.6923
C 0.0234 -0.0429 -0.4405
C 0.9788 -0.7636 0.4781
F 2.1983 -0.1139 0.5167
N -0.9999 -0.5755 -0.9713
C -1.2702 -1.9818 -0.6973
H -0.0062 3.3609 2.4792
H -0.4462 1.7638 -1.4171
H 1.2871 1.5534 -1.1121
H 1.1546 -1.7828 0.1384
H 0.5774 -0.7892 1.4930
H -0.4607 -2.6243 -1.0511
H -1.4110 -2.1658 0.3701
H -2.1803 -2.2686 -1.2140

16
C#CC/C(CF)=N/C conformer 2, 0.67 kJ/mol
C -2.0048 2.0650 1.5542
C -1.3586 1.7801 0.5776
C -0.5661 1.3866 -0.5878
C 0.1687 0.0873 -0.3510
C -0.6751 -1.0936 0.0814
F -0.5114 -2.1433 -0.8118
N 1.4225 0.0630 -0.5438
C 2.1603 -1.1706 -0.3314
H -2.5725 2.3376 2.4087
H -1.2331 1.2692 -1.4458
H 0.1676 2.1517 -0.8309
H -0.3822 -1.4441 1.0713
H -1.7305 -0.8310 0.0985
H 2.2882 -1.6718 -1.2898
H 3.1462 -0.9143 0.0470
H 1.6807 -1.8716 0.3536